**Torsional energies, computed (gas phase, the rest relaxed at each angle, atoms numbered as in the SMILES, hydrogens last, ±0.4 kJ/mol)**

Nc1cccs1:

{"h7_n1_c2_c3_angle_degrees": 0, "torsional_energy_kj_per_mol": 1}
{"h7_n1_c2_c3_angle_degrees": 60, "torsional_energy_kj_per_mol": 2}
{"h7_n1_c2_c3_angle_degrees": 120, "torsional_energy_kj_per_mol": 1}
{"h7_n1_c2_c3_angle_degrees": 180, "torsional_energy_kj_per_mol": 2}
{"h7_n1_c2_c3_angle_degrees": 240, "torsional_energy_kj_per_mol": 1}
{"h7_n1_c2_c3_angle_degrees": 300, "torsional_energy_kj_per_mol": 2}

CO/C=C/C#N:

{"c1_o2_c3_c4_angle_degrees": 0, "torsional_energy_kj_per_mol": 0}
{"c1_o2_c3_c4_angle_degrees": 60, "torsional_energy_kj_per_mol": 27}
{"c1_o2_c3_c4_angle_degrees": 120, "torsional_energy_kj_per_mol": 20}
{"c1_o2_c3_c4_angle_degrees": 180, "torsional_energy_kj_per_mol": 8}
{"c1_o2_c3_c4_angle_degrees": 240, "torsional_energy_kj_per_mol": 20}
{"c1_o2_c3_c4_angle_degrees": 300, "torsional_energy_kj_per_mol": 27}

Cc1ccc(-c2ccc(C3CCC3)[nH]2)cc1:

{"c4_c5_c6_c7_angle_degrees": 0, "torsional_energy_kj_per_mol": 1}
{"c4_c5_c6_c7_angle_degrees": 60, "torsional_energy_kj_per_mol": 6}
{"c4_c5_c6_c7_angle_degrees": 120, "torsional_energy_kj_per_mol": 6}
{"c4_c5_c6_c7_angle_degrees": 180, "torsional_energy_kj_per_mol": 1}
{"c4_c5_c6_c7_angle_degrees": 240, "torsional_energy_kj_per_mol": 6}
{"c4_c5_c6_c7_angle_degrees": 300, "torsional_energy_kj_per_mol": 6}

N=C(O)CF:

{"n1_c2_c4_f5_angle_degrees": 0, "torsional_energy_kj_per_mol": 23}
{"n1_c2_c4_f5_angle_degrees": 60, "torsional_energy_kj_per_mol": 29}
{"n1_c2_c4_f5_angle_degrees": 120, "torsional_energy_kj_per_mol": 9}
{"n1_c2_c4_f5_angle_degrees": 180, "torsional_energy_kj_per_mol": 0}
{"n1_c2_c4_f5_angle_degrees": 240, "torsional_energy_kj_per_mol": 9}
{"n1_c2_c4_f5_angle_degrees": 300, "torsional_energy_kj_per_mol": 29}